Relaxed molecules: calculated positions (Å); atoms in the order of the SMILES, hydrogens last

C=C[C@H]1CC[C@H]1CC#N

atom x y z
C1 -2.556 0.357 0.207
C2 -1.313 0.719 -0.105
C3 -0.344 -0.155 -0.828
C4 0.596 0.645 -1.771
C5 1.635 0.710 -0.631
C6 0.928 -0.502 0.006
C7 0.823 -0.581 1.521
C8 -0.010 -1.710 1.934
N9 -0.672 -2.615 2.219
H10 -2.938 -0.620 -0.059
H11 -3.220 1.023 0.738
H12 -0.964 1.707 0.183
H13 -0.864 -1.010 -1.256
H14 0.948 0.028 -2.595
H15 0.210 1.583 -2.162
H16 1.505 1.606 -0.024
H17 2.687 0.608 -0.886
H18 1.358 -1.427 -0.378
H19 0.382 0.331 1.923
H20 1.812 -0.697 1.967

Bonds of each atom but hydrogen, with their lengths:
C1: C2 1.332, H10 1.082, H11 1.080
C2: C1 1.332, C3 1.492, H12 1.087
C3: C2 1.492, C4 1.553, C6 1.560, H13 1.088
C4: C3 1.553, C5 1.544, H14 1.088, H15 1.087
C5: C4 1.544, C6 1.541, H16 1.090, H17 1.087
C6: C3 1.560, C5 1.541, C7 1.521, H18 1.090
C7: C6 1.521, C8 1.463, H19 1.090, H20 1.091
C8: C7 1.463, N9 1.157
N9: C8 1.157

Double bond: C1=C2
Triple bond: C8#N9

Angles: C1–C2–C3 124°, C2–C3–C4 113°, C2–C3–C6 114°, C4–C3–C6 87°, C3–C4–C5 89°, C4–C5–C6 88°, C3–C6–C5 89°, C3–C6–C7 119°, C5–C6–C7 119°, C6–C7–C8 111°, C7–C8–N9 178°

C=CCO[C@H](C=C)NC(C)=O

atom x y z
C1 1.092 -2.055 2.056
C2 -0.201 -1.746 1.968
C3 -0.898 -1.511 0.666
O4 -1.354 -0.161 0.549
C5 -0.321 0.749 0.277
C6 -0.790 2.136 0.600
C7 -1.987 2.430 1.098
N8 0.087 0.697 -1.113
C9 1.209 0.060 -1.549
C10 1.396 0.051 -3.046
O11 1.998 -0.482 -0.794
H12 1.568 -2.216 3.012
H13 1.703 -2.134 1.166
H14 -0.803 -1.630 2.862
H15 -0.238 -1.764 -0.168
H16 -1.799 -2.117 0.592
H17 0.574 0.501 0.854
H18 -0.068 2.917 0.392
H19 -2.261 3.454 1.303
H20 -2.705 1.653 1.310
H21 -0.546 1.083 -1.793
H22 0.938 0.912 -3.529
H23 0.943 -0.855 -3.449
H24 2.459 0.026 -3.264

Bonds of each atom but hydrogen, with their lengths:
C1: C2 1.332, H12 1.080, H13 1.082
C2: C1 1.332, C3 1.495, H14 1.084
C3: C2 1.495, O4 1.430, H15 1.093, H16 1.088
O4: C3 1.430, C5 1.403
C5: O4 1.403, C6 1.499, N8 1.450, H17 1.093
C6: C5 1.499, C7 1.329, H18 1.084
C7: C6 1.329, H19 1.080, H20 1.079
N8: C5 1.450, C9 1.362, H21 1.006
C9: N8 1.362, C10 1.509, O11 1.219
C10: C9 1.509, H22 1.088, H23 1.090, H24 1.085
O11: C9 1.219

Double bonds: C1=C2, C6=C7, C9=O11

Angles: C1–C2–C3 123°, C2–C3–O4 112°, C3–O4–C5 113°, O4–C5–C6 109°, O4–C5–N8 112°, C6–C5–N8 109°, C5–C6–C7 125°, C5–N8–C9 124°, N8–C9–C10 115°, N8–C9–O11 123°, C10–C9–O11 122°